Calculated torsional energies (isolated molecules, the rest relaxed at each angle, atoms numbered as in the SMILES, hydrogens last, from a machine-learned potential, ±0.1 kcal/mol)

N#Cc1ccc(CBr)cc1

{"c5_c6_c7_br8_angle_degrees": -150, "relative_energy_kcal_per_mol": 1.2}
{"c5_c6_c7_br8_angle_degrees": -120, "relative_energy_kcal_per_mol": 0.4}
{"c5_c6_c7_br8_angle_degrees": -90, "relative_energy_kcal_per_mol": 0.0}
{"c5_c6_c7_br8_angle_degrees": -60, "relative_energy_kcal_per_mol": 0.4}
{"c5_c6_c7_br8_angle_degrees": -30, "relative_energy_kcal_per_mol": 1.3}
{"c5_c6_c7_br8_angle_degrees": 0, "relative_energy_kcal_per_mol": 1.7}
{"c5_c6_c7_br8_angle_degrees": 30, "relative_energy_kcal_per_mol": 1.3}
{"c5_c6_c7_br8_angle_degrees": 60, "relative_energy_kcal_per_mol": 0.4}
{"c5_c6_c7_br8_angle_degrees": 90, "relative_energy_kcal_per_mol": 0.0}
{"c5_c6_c7_br8_angle_degrees": 120, "relative_energy_kcal_per_mol": 0.4}
{"c5_c6_c7_br8_angle_degrees": 150, "relative_energy_kcal_per_mol": 1.2}
{"c5_c6_c7_br8_angle_degrees": 180, "relative_energy_kcal_per_mol": 1.7}

C[Si](C)(C)[C@@H]1CC=CCC1

{"c1_si2_c5_c6_angle_degrees": -150, "relative_energy_kcal_per_mol": 0.6}
{"c1_si2_c5_c6_angle_degrees": -120, "relative_energy_kcal_per_mol": 2.2}
{"c1_si2_c5_c6_angle_degrees": -90, "relative_energy_kcal_per_mol": 1.3}
{"c1_si2_c5_c6_angle_degrees": -60, "relative_energy_kcal_per_mol": 0.1}
{"c1_si2_c5_c6_angle_degrees": -30, "relative_energy_kcal_per_mol": 0.6}
{"c1_si2_c5_c6_angle_degrees": 0, "relative_energy_kcal_per_mol": 2.3}
{"c1_si2_c5_c6_angle_degrees": 30, "relative_energy_kcal_per_mol": 1.3}
{"c1_si2_c5_c6_angle_degrees": 60, "relative_energy_kcal_per_mol": 0.1}
{"c1_si2_c5_c6_angle_degrees": 90, "relative_energy_kcal_per_mol": 0.6}
{"c1_si2_c5_c6_angle_degrees": 120, "relative_energy_kcal_per_mol": 2.2}
{"c1_si2_c5_c6_angle_degrees": 150, "relative_energy_kcal_per_mol": 1.3}
{"c1_si2_c5_c6_angle_degrees": 180, "relative_energy_kcal_per_mol": 0.1}